Electron affinities of radicals (computed, gas phase, 298.15 K, from a machine-learned potential, ±1.9 kJ/mol)

radical,anion,electron affinity (kJ/mol)
[NH]CCC=N,N=CCC[NH-],108.3
[NH]S(=O)(=O)c1ncccc1Oc1nccc2ccccc12,[NH-]S(=O)(=O)c1ncccc1Oc1nccc2ccccc12,331.0
O=C[CH]C=CS,O=C[CH-]C=CS,197.0
O=CCC=C[S],O=CCC=C[S-],249.1
[C]#CCNS(=O)(=O)C[N+](=O)[O-],[C-]#CCNS(=O)(=O)C[N+](=O)[O-],389.4
C#CC[N]S(=O)(=O)C[N+](=O)[O-],C#CC[N-]S(=O)(=O)C[N+](=O)[O-],378.0
[NH]C(=O)CC#CCS,[NH-]C(=O)CC#CCS,297.7
NC(=O)[CH]C#CCS,NC(=O)[CH-]C#CCS,200.5
NC(=O)CC#CC[S],NC(=O)CC#CC[S-],269.8
C[C](C=O)C[N+](=O)[O-],C[C-](C=O)C[N+](=O)[O-],235.0